A relaxed molecule: calculated positions (Å); atoms in the order of the SMILES, hydrogens last

**C/N=C(/CC=O)C1CCC1**

Bonds of each atom but hydrogen, with their lengths:
C1: N2 1.454, H11 1.087, H12 1.091, H13 1.092
N2: C1 1.454, C3 1.275
C3: N2 1.275, C4 1.504, C7 1.505
C4: C3 1.504, C5 1.505, H14 1.094, H15 1.091
C5: C4 1.505, O6 1.207, H16 1.105
O6: C5 1.207
C7: C3 1.505, C8 1.547, C10 1.554, H17 1.093
C8: C7 1.547, C9 1.544, H18 1.085, H19 1.089
C9: C8 1.544, C10 1.541, H20 1.089, H21 1.087
C10: C7 1.554, C9 1.541, H22 1.091, H23 1.086

Double bonds: N2=C3, C5=O6

23
C/N=C(/CC=O)C1CCC1
C 0.437 2.394 1.214
N 0.864 1.920 -0.093
C 0.613 0.712 -0.414
C 1.104 0.265 -1.764
C 2.121 -0.842 -1.694
O 2.526 -1.337 -0.670
C -0.119 -0.281 0.448
C -0.625 -1.622 -0.135
C -1.868 -1.491 0.771
C -1.582 0.020 0.876
H 1.041 3.257 1.482
H -0.605 2.714 1.172
H 0.530 1.641 2.000
H 0.288 -0.082 -2.404
H 1.564 1.115 -2.271
H 2.500 -1.191 -2.671
H 0.485 -0.487 1.335
H 0.014 -2.491 -0.020
H -0.908 -1.519 -1.182
H -1.711 -1.987 1.728
H -2.827 -1.799 0.363
H -2.103 0.579 0.098
H -1.741 0.509 1.833